Enthalpies of isomers, computed (isolated molecules, 298.15 K)

C7H13ClO (±0.008 eV):

isomer,relative enthalpy (eV)
CC(C)/C=C/OCCCl,0.000
CC(C)/C=C\OCCCl,0.055

C16H17N (±0.012 eV):

isomer,relative enthalpy (eV)
NCC/C=C/c1cccc(-c2ccccc2)c1,0.000
NCC/C=C\c1cccc(-c2ccccc2)c1,0.044

C8H18NP (±0.02 eV):

isomer,relative enthalpy (eV)
C[C@H]1CCNC[C@@H]1P(C)C,0.000
C=C(C)C[C@H](CN)P(C)C,0.517
CP(C)[C@H](CN)CC1CC1,0.944
C=CC[C@H](CN)CP(C)C,0.573

C9H12O (±0.02 eV):

isomer,relative enthalpy (eV)
C[C@H]1CC[C@@H]1c1ccco1,0.453
CC(=O)[C@@H]1C=C[C@H](C)C=C1,0.000
C=C(C)CC(=C=O)C(=C)C,0.895
O=C1C=CC[C@H](C2CC2)C1,0.306